Distorted molecules, calculated positions (Å) and forces (eV/Å, ±0.009). Atoms in the order of the SMILES, hydrogens last

## O=C[C@@H](Cc1ccc(F)cc1)c1cccs1

Energy above the relaxed shape: 1.61 eV

atom x y z Fx Fy Fz
O1 -2.11 -3.38 0.54 -0.19 0.45 -0.23
C2 -2.18 -2.42 -0.19 -0.68 -0.25 -1.91
C3 -1.34 -1.17 -0.08 -0.13 0.38 1.04
C4 -0.42 -1.23 1.24 0.41 0.13 -4.92
C5 0.24 0.05 1.40 -1.82 1.47 2.62
C6 1.44 0.35 0.87 2.05 1.00 -0.79
C7 2.08 1.57 1.08 0.92 1.76 0.19
C8 1.46 2.57 1.86 0.54 -1.99 -1.52
F9 1.98 3.75 2.09 0.97 0.90 -0.05
C10 0.24 2.31 2.36 -4.08 1.18 3.53
C11 -0.37 1.07 2.20 -0.78 -1.27 -0.34
C12 -0.63 -0.89 -1.39 -0.15 -0.83 1.99
C13 -0.59 0.25 -2.11 -4.39 2.31 2.79
C14 0.16 0.21 -3.19 4.95 1.46 -5.45
C15 0.97 -0.91 -3.31 -2.27 -0.58 2.28
S16 0.48 -1.99 -2.02 1.10 -0.56 -0.92
H17 -2.86 -2.39 -1.16 0.87 -0.31 1.69
H18 -2.09 -0.36 0.06 0.38 -0.22 -0.11
H19 0.25 -2.03 0.99 0.70 -0.33 0.19
H20 -1.00 -1.57 2.00 -1.85 -0.65 2.60
H21 1.93 -0.37 0.26 0.42 -0.52 -0.39
H22 3.07 1.83 0.65 -0.87 -0.55 0.26
H23 -0.35 3.08 3.10 1.80 -1.74 -2.12
H24 -1.37 0.79 2.68 1.45 0.76 -0.58
H25 -1.25 1.12 -1.90 0.69 -0.83 0.04
H26 0.38 1.07 -3.90 -0.77 -1.10 1.06
H27 1.66 -1.26 -4.01 0.77 -0.09 -0.95

## C[Si](C)(C)C[C@@H](C#N)c1ccc(C#N)cc1

Energy above the relaxed shape: 1.10 eV

atom x y z Fx Fy Fz
C1 -1.18 1.51 -0.47 -0.01 -0.02 0.00
Si2 0.30 1.76 0.64 0.03 0.00 0.01
C3 -0.13 1.32 2.40 0.01 0.03 0.01
C4 0.83 3.55 0.54 -0.02 0.02 0.01
C5 1.78 0.76 0.01 -0.19 -0.17 -0.09
C6 1.81 -0.77 0.20 -1.38 -0.73 0.66
C7 1.99 -1.11 1.61 0.28 0.16 0.09
N8 2.14 -1.36 2.73 -0.07 -0.04 0.01
C9 0.46 -1.51 -0.29 10.22 6.08 -8.44
C10 0.42 -1.43 -1.77 -1.68 -0.97 1.72
C11 -0.72 -1.96 -2.36 1.00 0.53 -0.33
C12 -1.71 -2.52 -1.55 -0.32 -0.23 0.95
C13 -2.90 -3.06 -2.15 -0.09 -0.04 0.01
N14 -3.85 -3.50 -2.65 0.06 0.03 0.03
C15 -1.55 -2.56 -0.17 -1.13 -0.53 -0.81
C16 -0.41 -2.02 0.41 -6.29 -3.80 5.94
H17 -1.57 0.49 -0.43 0.00 0.01 0.00
H18 -0.94 1.73 -1.51 0.00 0.00 0.00
H19 -1.99 2.19 -0.17 0.00 0.00 0.00
H20 -0.53 0.30 2.48 0.00 -0.02 0.00
H21 0.73 1.38 3.06 -0.01 0.00 -0.01
H22 -0.90 2.00 2.77 0.00 -0.01 0.00
H23 0.03 4.20 0.87 0.01 0.00 -0.01
H24 1.70 3.74 1.18 0.00 -0.01 0.01
H25 1.10 3.83 -0.48 0.00 0.00 0.00
H26 2.69 1.17 0.47 -0.01 -0.04 -0.01
H27 1.87 0.96 -1.06 0.00 0.02 -0.02
H28 2.68 -1.17 -0.32 -0.33 -0.20 -0.15
H29 1.18 -0.99 -2.40 0.11 0.03 0.39
H30 -0.85 -1.94 -3.43 -0.04 -0.02 -0.05
H31 -2.32 -3.00 0.45 -0.01 0.01 -0.05
H32 -0.28 -2.06 1.48 -0.14 -0.08 0.14

## C[C@@H](CC(=O)O)OC(=O)CBr

Energy above the relaxed shape: 1.22 eV

atom x y z Fx Fy Fz
C1 2.08 0.31 -0.59 -0.79 -1.48 2.24
C2 0.53 0.35 -0.58 2.61 0.07 0.54
C3 -0.05 -0.51 -1.62 -1.99 1.13 -0.50
C4 -1.59 -0.25 -1.66 4.33 -6.63 -4.64
O5 -2.19 0.63 -1.29 -3.69 5.76 3.16
O6 -2.14 -1.22 -2.52 0.33 0.37 0.89
O7 0.04 -0.15 0.64 -0.57 -1.89 0.43
C8 -0.01 0.59 1.69 1.65 7.17 1.51
O9 0.39 1.86 1.70 -1.77 -5.82 -0.10
C10 -0.58 -0.03 2.94 -0.13 -0.54 0.00
Br11 0.88 -1.12 3.78 -0.76 0.39 -0.40
H12 2.45 0.70 -1.49 0.55 0.20 -1.35
H13 2.41 -0.76 -0.37 -0.27 1.38 -0.58
H14 2.46 0.94 0.22 -0.17 -0.18 -0.15
H15 0.24 1.37 -0.62 -0.56 0.98 -0.42
H16 0.34 -0.14 -2.57 -0.14 -0.41 -0.16
H17 0.13 -1.55 -1.48 0.27 -0.48 0.01
H18 -3.07 -1.01 -2.58 -0.07 0.00 -0.07
H19 -1.44 -0.70 2.69 0.78 0.23 0.24
H20 -0.88 0.71 3.70 0.40 -0.25 -0.65

## NC[C@@H]1C[C@@H]1/C=C\[C@H]1CO1

Energy above the relaxed shape: 2.52 eV

atom x y z Fx Fy Fz
N1 2.13 -0.34 1.73 -4.00 -1.04 -1.47
C2 2.49 -0.76 0.40 -4.85 0.49 -2.20
C3 1.28 -1.60 -0.35 1.94 1.19 4.07
C4 1.05 -1.44 -1.75 -3.48 -5.07 -1.25
C5 0.05 -0.88 -0.76 4.72 5.77 -1.43
C6 -0.06 0.66 -0.75 -1.04 -5.53 0.92
C7 -1.12 1.28 -0.34 2.36 6.48 -0.87
C8 -2.32 0.89 0.15 -5.66 -5.06 2.30
C9 -3.20 1.61 1.17 1.02 -2.05 -2.24
O10 -3.52 1.56 -0.25 -0.04 0.69 0.88
H11 1.21 0.23 1.67 2.50 -0.86 0.49
H12 2.89 0.08 2.13 1.53 1.74 1.45
H13 3.27 -1.39 0.36 2.81 -1.90 0.34
H14 2.67 0.07 -0.28 0.29 0.18 -0.16
H15 0.98 -2.50 0.17 0.64 -0.32 -0.20
H16 0.64 -2.40 -2.32 1.19 2.26 1.10
H17 1.61 -0.83 -2.31 1.78 2.13 -1.73
H18 -0.79 -1.36 -0.68 -5.11 -2.95 0.57
H19 0.79 1.13 -1.02 2.58 1.86 -0.99
H20 -1.05 2.46 -0.38 -0.12 -2.04 0.04
H21 -2.56 -0.26 0.16 0.76 2.05 -0.02
H22 -2.73 2.48 1.47 0.04 1.63 0.73
H23 -3.81 1.01 1.85 0.13 0.36 -0.36

## CC(=O)C[C@@H]1COC(=O)[C@@H]1[N+](=O)[O-]

Energy above the relaxed shape: 0.57 eV

atom x y z Fx Fy Fz
C1 -2.24 -1.57 -1.54 -0.07 -0.24 0.00
C2 -1.16 -1.47 -0.51 -0.15 0.95 -0.64
O3 -0.39 -2.38 -0.27 -0.19 0.47 0.31
C4 -1.08 -0.05 0.16 1.68 -7.07 6.15
C5 0.28 0.01 0.94 -0.70 0.84 -0.91
C6 0.41 1.28 1.78 0.11 -0.02 0.03
O7 1.82 1.53 1.87 0.05 0.01 0.01
C8 2.48 0.95 0.85 -0.01 0.01 -0.01
O9 3.65 1.05 0.66 0.04 0.01 0.01
C10 1.49 0.12 0.02 0.13 0.02 0.07
N11 1.12 0.89 -1.21 0.01 -0.02 0.00
O12 0.83 0.25 -2.20 0.01 0.01 0.01
O13 1.06 2.11 -1.10 0.00 0.01 -0.01
H14 -2.35 -2.60 -1.87 -0.04 0.01 -0.03
H15 -1.96 -0.95 -2.39 0.03 0.00 0.02
H16 -3.19 -1.20 -1.15 -0.01 0.00 0.00
H17 -1.87 -0.14 0.98 0.55 0.46 -1.07
H18 -1.26 0.68 -0.44 -1.08 4.59 -3.78
H19 0.46 -0.86 1.56 -0.37 -0.07 -0.17
H20 -0.06 2.14 1.31 0.01 0.01 0.01
H21 0.03 1.15 2.79 -0.01 0.00 0.00
H22 1.90 -0.83 -0.31 -0.01 0.01 0.00

## CCCSC(=O)CC1CC1

Energy above the relaxed shape: 0.16 eV

atom x y z Fx Fy Fz
C1 -1.89 -3.36 1.04 0.01 0.02 -0.02
C2 -0.81 -2.32 0.79 -0.01 -0.02 0.03
C3 -0.78 -1.28 1.90 -0.01 0.00 0.00
S4 0.47 -0.01 1.64 0.01 0.01 0.00
C5 -0.41 1.04 0.52 0.03 0.01 0.01
O6 -1.55 0.84 0.17 -0.02 0.00 -0.01
C7 0.41 2.21 0.02 0.01 -0.03 -0.01
C8 0.71 2.03 -1.45 0.01 -0.04 -0.06
C9 1.87 1.17 -1.85 -0.04 0.00 0.02
C10 1.94 2.67 -2.03 -2.21 -1.91 -2.34
H11 -1.73 -3.88 1.99 0.00 -0.01 0.02
H12 -1.91 -4.11 0.25 0.00 0.00 -0.01
H13 -2.88 -2.89 1.08 0.01 0.00 0.00
H14 0.16 -2.80 0.71 0.00 0.00 0.00
H15 -1.00 -1.81 -0.16 0.00 0.01 -0.01
H16 -1.74 -0.77 1.98 0.00 0.00 0.00
H17 -0.55 -1.74 2.86 0.00 0.00 0.00
H18 1.34 2.29 0.59 0.00 0.00 0.00
H19 -0.17 3.12 0.19 -0.01 0.02 0.01
H20 -0.17 1.99 -2.08 -0.01 -0.01 0.00
H21 1.77 0.56 -2.73 -0.01 -0.02 -0.01
H22 2.46 0.74 -1.06 0.00 0.01 -0.01
H23 1.88 3.06 -3.03 -0.05 -0.04 -0.05
H24 2.52 3.18 -1.41 2.30 1.99 2.44

## CS(=O)(=O)Oc1ccc(O)cc1

Energy above the relaxed shape: 0.35 eV

atom x y z Fx Fy Fz
C1 0.54 -0.71 2.75 -0.38 -1.43 0.64
S2 -0.89 -1.49 2.04 2.42 1.75 -2.38
O3 -0.40 -2.50 1.16 -0.51 -0.21 0.41
O4 -1.86 -1.66 3.01 -1.37 -0.45 0.96
O5 -1.43 -0.26 1.09 -0.74 -0.66 1.54
C6 -0.74 0.16 -0.03 -0.82 -1.81 0.98
C7 -0.73 -0.63 -1.12 0.45 -1.33 -2.66
C8 -0.04 -0.19 -2.29 -0.77 -0.97 1.16
C9 0.59 1.03 -2.25 -0.70 0.63 0.69
O10 1.22 1.53 -3.33 0.73 0.62 -0.68
C11 0.49 1.86 -1.10 0.83 -0.56 -0.83
C12 -0.15 1.37 0.01 0.69 2.69 0.93
H13 1.21 -0.41 1.99 0.58 0.25 -0.98
H14 0.26 0.11 3.35 -0.38 0.63 0.54
H15 1.02 -1.49 3.35 -0.15 0.26 -0.09
H16 -1.19 -1.64 -1.13 0.27 0.92 0.20
H17 -0.02 -0.82 -3.17 0.04 0.20 0.18
H18 1.20 0.91 -4.07 -0.08 -0.04 0.20
H19 1.03 2.80 -1.08 -0.19 0.02 -0.09
H20 -0.22 1.98 0.93 0.08 -0.51 -0.73

## CS(=O)(=O)/C=N/OC(=O)CS

Energy above the relaxed shape: 0.23 eV

atom x y z Fx Fy Fz
C1 -0.99 -0.16 -2.90 -0.20 0.44 1.30
S2 -2.19 -0.83 -1.74 -0.23 2.14 -0.55
O3 -2.24 -2.25 -1.90 -0.29 -0.43 0.04
O4 -3.39 0.00 -1.79 1.08 -1.17 0.12
C5 -1.45 -0.53 -0.15 0.45 0.05 0.33
N6 -0.32 0.08 -0.13 -0.61 -0.46 0.57
O7 0.13 0.18 1.24 -0.59 -0.22 -0.95
C8 1.31 0.83 1.31 1.41 1.70 -2.11
O9 1.90 1.35 0.35 -1.37 -1.42 2.78
C10 1.75 0.82 2.75 0.90 -0.16 -0.73
S11 2.85 -0.62 2.99 0.42 0.38 -0.39
H12 -0.06 -0.70 -2.76 -0.14 0.13 -0.25
H13 -0.87 0.93 -2.69 -0.06 -0.78 -0.11
H14 -1.46 -0.31 -3.86 -0.04 -0.16 -0.48
H15 -2.01 -0.93 0.71 0.29 0.23 -0.29
H16 0.93 0.67 3.41 -0.56 -0.01 0.37
H17 2.30 1.73 2.99 -0.08 0.05 -0.04
H18 3.80 -0.15 2.13 -0.38 -0.30 0.39